**Calculated geometry (gas phase, Å, at the energy minimum)**

18
C8H8O2
C 0.10 0.97 -0.21
C -1.68 -1.12 -0.64
H 2.13 1.35 1.85
H 3.44 0.16 1.88
C -0.51 -1.34 0.08
C 0.39 -0.30 0.30
H -0.28 -2.32 0.47
C -1.96 0.15 -1.14
H -1.30 2.17 -1.32
H 0.78 1.79 -0.05
H -3.62 -0.38 -1.91
O 1.85 -1.70 1.50
H 2.96 0.94 0.36
C 2.61 0.54 1.31
O -3.09 0.42 -1.84
H -2.38 -1.93 -0.81
C 1.63 -0.59 1.07
C -1.07 1.20 -0.92

Structure: CC(=O)c1ccc(O)cc1